**Calculated effects of one substituent (gas phase, 298.15 K, machine-learned potential, ±0.02 eV)**

Bond dissociation enthalpy

| substituent | molecule | product | bond dissociation enthalpy (eV) |
| --- | --- | --- | --- |
| aminomethyl | CC(CC=O)CCN | CC([CH]CN)CC=O + [H] | 4.330 |
| ethyl | CCCC(C)CC=O | CC[CH]C(C)CC=O + [H] | 4.292 |
| fluoro | CC(CF)CC=O | CC([CH]F)CC=O + [H] | 4.334 |
| dimethylamino | CC(CC=O)CN(C)C | CC([CH]N(C)C)CC=O + [H] | 4.022 |
| amino | CC(CN)CC=O | CC([CH]N)CC=O + [H] | 4.046 |
| chloro | CC(CCl)CC=O | CC([CH]Cl)CC=O + [H] | 4.264 |
| acetamido | CC(=O)NCC(C)CC=O | CC(=O)N[CH]C(C)CC=O + [H] | 3.996 |
| nitro | CC(CC=O)C[N+](=O)[O-] | CC([CH][N+](=O)[O-])CC=O + [H] | 4.211 |
| hydroxy | CC(CO)CC=O | CC([CH]O)CC=O + [H] | 4.067 |
| cyano | CC(CC#N)CC=O | CC([CH]C#N)CC=O + [H] | 4.079 |
| methylsulfonyl | CC(CC=O)CS(C)(=O)=O | CC([CH]S(C)(=O)=O)CC=O + [H] | 4.379 |
| tert-butyl | CC(CC=O)CC(C)(C)C | CC([CH]C(C)(C)C)CC=O + [H] | 4.237 |

| substituent | molecule | product | bond dissociation enthalpy (eV) |
| --- | --- | --- | --- |
| difluoromethyl | C=C(C)C(C=O)CC(F)F | C=C(C)C([C]=O)CC(F)F + [H] | 3.934 |
| amino | C=C(C)C(C=O)CN | C=C(C)C([C]=O)CN + [H] | 3.875 |
| chloro | C=C(C)C(C=O)CCl | C=C(C)C([C]=O)CCl + [H] | 3.915 |
| vinyl | C=CCC(C=O)C(=C)C | C=CCC([C]=O)C(=C)C + [H] | 3.889 |
| H | C=C(C)C(C)C=O | C=C(C)C(C)[C]=O + [H] | 3.882 |
| 4-cyanophenyl | C=C(C)C(C=O)Cc1ccc(C#N)cc1 | C=C(C)C([C]=O)Cc1ccc(C#N)cc1 + [H] | 3.914 |

Deprotonation enthalpy

| substituent | molecule | product | deprotonation enthalpy (eV) |
| --- | --- | --- | --- |
| phenyl | O=C(Cc1ccccc1)NC[N+](=O)[O-] | O=C(Cc1ccccc1)N[CH-][N+](=O)[O-] | 14.954 |
| carbamoyl | NC(=O)CC(=O)NC[N+](=O)[O-] | NC(=O)CC(=O)N[CH-][N+](=O)[O-] | 14.698 |
| H | CC(=O)NC[N+](=O)[O-] | CC(=O)N[CH-][N+](=O)[O-] | 14.950 |
| ethynyl | C#CCC(=O)NC[N+](=O)[O-] | C#CCC(=O)N[CH-][N+](=O)[O-] | 14.900 |
| methoxycarbonyl | COC(=O)CC(=O)NC[N+](=O)[O-] | COC(=O)CC(=O)N[CH-][N+](=O)[O-] | 14.957 |
| nitro | O=C(C[N+](=O)[O-])NC[N+](=O)[O-] | O=C(C[N+](=O)[O-])N[CH-][N+](=O)[O-] | 14.654 |
| methylsulfonyl | CS(=O)(=O)CC(=O)NC[N+](=O)[O-] | CS(=O)(=O)CC(=O)N[CH-][N+](=O)[O-] | 14.770 |
| trifluoromethyl | O=C(CC(F)(F)F)NC[N+](=O)[O-] | O=C(CC(F)(F)F)N[CH-][N+](=O)[O-] | 14.741 |
| tert-butyl | CC(C)(C)CC(=O)NC[N+](=O)[O-] | CC(C)(C)CC(=O)N[CH-][N+](=O)[O-] | 14.934 |
| dimethylphosphoryl | CP(C)(=O)CC(=O)NC[N+](=O)[O-] | CP(C)(=O)CC(=O)N[CH-][N+](=O)[O-] | 14.882 |
| formyl | O=CCC(=O)NC[N+](=O)[O-] | O=CCC(=O)N[CH-][N+](=O)[O-] | 14.784 |
| dimethoxyphosphoryl | COP(=O)(CC(=O)NC[N+](=O)[O-])OC | COP(=O)(CC(=O)N[CH-][N+](=O)[O-])OC | 14.871 |